A relaxed molecule: calculated positions (Å); atoms in no particular order

H1: at (0.944, 2.230, 2.607)
C2: at (-0.474, 0.651, 2.120)
O3: at (1.750, -1.711, 2.820)
C4: at (1.222, -0.826, -0.356)
H5: at (3.252, -0.583, 0.297)
C6: at (1.182, 0.382, -1.047)
H7: at (-1.048, 2.391, 0.890)
H8: at (0.147, -2.632, 0.075)
H9: at (-2.018, -0.131, -3.836)
H10: at (2.014, 1.069, -0.969)
H11: at (-1.797, -2.042, -1.318)
H12: at (-0.612, -0.422, 2.164)
C13: at (2.373, -1.168, 0.559)
C14: at (0.135, -1.692, -0.465)
H15: at (2.612, -2.228, 0.508)
C16: at (0.891, 1.171, 2.358)
C17: at (-1.009, -0.147, -1.941)
N18: at (1.973, 0.512, 2.290)
C19: at (-0.963, -1.356, -1.247)
H20: at (0.069, 1.659, -2.360)
C21: at (-2.184, 0.201, -2.810)
C22: at (-1.393, 1.453, 1.305)
C23: at (1.981, -0.861, 1.993)
H24: at (-3.093, -0.279, -2.452)
O25: at (-1.514, 1.426, 2.723)
H26: at (-2.172, 0.939, 0.758)
H27: at (-2.350, 1.277, -2.835)
C28: at (0.081, 0.716, -1.829)

Bonds of each atom but hydrogen, with their lengths:
C2: H12 1.083, C16 1.480, C22 1.467, O25 1.430
O3: C23 1.208
C4: C6 1.392, C13 1.510, C14 1.394
C6: C4 1.392, H10 1.082, C28 1.391
C13: C4 1.510, H5 1.088, H15 1.088, C23 1.518
C14: C4 1.394, H8 1.084, C19 1.389
C16: H1 1.089, C2 1.480, N18 1.269
C17: C19 1.395, C21 1.502, C28 1.395
N18: C16 1.269, C23 1.405
C19: H11 1.082, C14 1.389, C17 1.395
C21: H9 1.091, C17 1.502, H24 1.089, H27 1.089
C22: C2 1.467, H7 1.082, O25 1.423, H26 1.082
C23: O3 1.208, C13 1.518, N18 1.405
O25: C2 1.430, C22 1.423
C28: C6 1.391, C17 1.395, H20 1.082

Double bonds: O3=C23, C16=N18
Aromatic bonds: C4:C6, C4:C14, C6:C28, C14:C19, C17:C19, C17:C28

N18=C16 Z: C23 and C2 on the same side

SMILES: Cc1ccc(CC(=O)/N=C\[C@@H]2CO2)cc1

Atoms in the order of the SMILES: C21, C17, C19, C14, C4, C13, C23, O3, N18, C16, C2, C22, O25, C6, C28